**Electron affinities of radicals (calculated, isolated molecules, 298.15 K, ±0.5 kcal/mol)**

| radical | anion | electron affinity (kcal/mol) |
| --- | --- | --- |
| C#CC1CCN([NH])C1 | C#CC1CCN([NH-])C1 | 7.1 |
| C#CC1CCN([O])C1 | C#CC1CCN([O-])C1 | 16.7 |
| [C]#CC1CCN(O)C1 | [C-]#CC1CCN(O)C1 | 68.7 |
| [C]#CC1CCN(N)C1 | [C-]#CC1CCN(N)C1 | 69.9 |
| [C]#CC1CCN(F)C1 | [C-]#CC1CCN(F)C1 | 72.9 |
| [C]#CC1CCN(Cl)C1 | [C-]#CC1CCN(Cl)C1 | 73.6 |